Tautomers, calculated (isolated molecules, 298.15 K, machine-learned potential, ±0.6 kcal/mol)

tautomer A,tautomer B,ΔH (A to B) (kcal/mol),ΔG (A to B) (kcal/mol),B at equilibrium (%)
CN(C)c1cccc(C(O)=CCl)c1,CN(C)c1cccc(C(=O)CCl)c1,-6.7,-6.9,>99
CN(C)c1cccc(C(O)=CN)c1,CN(C)c1cccc(C(=O)CN)c1,-7.8,-8.5,>99
CN(C)c1cccc(C(O)C=N)c1,CN(C)c1cccc(C(=O)CN)c1,-9.7,-10.6,>99
CN(C)c1cccc(C(O)C=O)c1,CN(C)c1cccc(C(=O)CO)c1,-6.1,-6.1,>99
CN(C)c1cccc(C(O)=CO)c1,CN(C)c1cccc(C(=O)CO)c1,-10.5,-10.4,>99
CN(C)c1cccc(C(O)=CS(C)(=O)=O)c1,CN(C)c1cccc(C(=O)CS(C)(=O)=O)c1,-4.3,-4.7,>99
CN(C)c1cccc(C(O)C=S)c1,CN(C)c1cccc(C(=O)CS)c1,-14.7,-15.4,>99
CN(C)c1cccc(C(O)=CS)c1,CN(C)c1cccc(C(=O)CS)c1,-6.5,-7.0,>99
CN(C)c1cccc(C(O)=Cc2ccccc2)c1,CN(C)c1cccc(C(=O)Cc2ccccc2)c1,-7.7,-7.7,>99